# Calculated reaction enthalpies from bond strengths (isolated molecules, 298.15 K, bond dissociation enthalpies in kcal/mol, ±0.5 kcal/mol)

OCC1CC(O)CO1 + hydrogen, [H][H] → water, O + CC1CC(O)CO1; broken O-C in OCC1CC(O)CO1 96.9, H-H in hydrogen, [H][H] 104.1; formed O-H in water, O 118.6, C-H in CC1CC(O)CO1 102.7; ΔH 201.0 - 221.3 = -20.3 kcal/mol